Calculated positions (Å), relaxed positions (Å), forces (eV/Å, ±0.009) and work on the way back, half of force times distance (eV), distorted molecules. Atoms in the order of the SMILES, hydrogens last

# O/C(=C/C(F)F)CF

atom  x (Å)  y (Å)  z (Å)  x0 (Å)  y0 (Å)  z0 (Å)  Fx (eV/Å)  Fy (eV/Å)  Fz (eV/Å)  work (eV)
O1    -1.54  1.45   -0.57  -1.51   1.43    -0.55   -1.09      -1.56      -0.46      -0.01
C2    -0.64  0.50   -0.22  -0.59   0.49    -0.20   1.72       2.53       0.54       0.04
C3    0.49   0.98   0.34   0.57    0.89    0.31    0.89       -4.84      -0.20      0.26
C4    1.64   0.06   0.71   1.69    0.01    0.72    -0.60      0.71       0.47       -0.03
F5    2.71   0.24   -0.08  2.78    0.21    -0.08   0.50       0.35       -0.85      0.01
F6    1.32   -1.24  0.63   1.36    -1.31   0.60    -0.55      -1.09      -0.44      0.03
C7    -0.93  -0.91  -0.47  -1.03   -0.94   -0.44   -3.66      -1.15      1.19       0.22
F8    -2.34  -0.96  -0.96  -2.33   -0.93   -0.94   1.76       0.15       0.29       0.01
H9    -2.28  0.88   -0.87  -2.29   0.97    -0.88   -0.17      0.86       -0.08      0.04
H10   0.73   1.95   0.49   0.74    1.95    0.42    0.13       3.27       0.28       -0.01
H11   2.00   0.16   1.71   2.02    0.17    1.74    0.01       0.62       0.80       0.02
H12   -0.35  -1.43  -1.19  -0.39   -1.43   -1.18   0.69       -0.25      -0.87      -0.02
H13   -1.01  -1.50  0.47   -1.03   -1.52   0.48    0.36       0.40       -0.68      -0.01

Sum of the work: 0.55 eV. Energy above the relaxed shape: 0.56 eV

# CC#CCC=C=CBr

atom  x (Å)  y (Å)  z (Å)  x0 (Å)  y0 (Å)  z0 (Å)  Fx (eV/Å)  Fy (eV/Å)  Fz (eV/Å)  work (eV)
C1    -0.55  -0.71  -3.40  -0.57   -0.69   -3.40   -0.48      -0.52      0.39       0.00
C2    -0.02  -0.63  -2.02  -0.03   -0.61   -2.05   -1.72      -0.26      -4.59      0.07
C3    0.42   -0.55  -0.94  0.43    -0.54   -0.93   1.45       0.26       3.17       0.02
C4    0.92   -0.45  0.41   0.94    -0.46   0.43    0.79       -0.37      0.17       0.01
C5    -0.17  -0.26  1.38   -0.17   -0.26   1.43    -1.30      1.43       2.55       0.06
C6    -0.18  0.76   2.28   -0.21   0.73    2.28    -0.05      -2.16      -1.70      0.03
C7    -0.24  1.72   3.15   -0.24   1.72    3.12    0.15       -0.58      -0.74      0.01
Br8   0.52   1.60   4.82   0.54    1.60    4.85    0.45       -0.09      1.02       0.02
H9    -0.03  -0.03  -4.06  -0.03   -0.02   -4.07   0.30       0.21       -0.07      0.00
H10   -1.61  -0.41  -3.42  -1.62   -0.42   -3.41   0.49       -0.30      0.06       0.00
H11   -0.45  -1.73  -3.81  -0.48   -1.70   -3.80   -0.14      0.60       0.33       0.01
H12   1.46   -1.37  0.67   1.47    -1.38   0.68    -0.07      0.06       -0.10      0.00
H13   1.64   0.35   0.53   1.66    0.35    0.52    0.06       0.11       -0.16      0.00
H14   -1.00  -0.98  1.44   -0.98   -0.99   1.42    0.65       0.55       -0.21      0.01
H15   -0.66  2.65   2.93   -0.70   2.68    2.93    -0.57      1.07       -0.14      0.03

Sum of the work: 0.29 eV. Energy above the relaxed shape: 0.26 eV